## Computed tautomers (gas phase, 298.15 K, ±0.4 kcal/mol)

tautomer A: tautomer B | ΔH (A to B) (kcal/mol) | ΔG (A to B) (kcal/mol) | B at equilibrium (%)
- C=C(S)OCBr: CC(=S)OCBr | -13.9 | -13.9 | >99
- C=C(S)OCC#N: CC(=S)OCC#N | -15.0 | -15.2 | >99
- C=C(S)OCC(=O)O: CC(=S)OCC(=O)O | -16.0 | -16.0 | >99
- C=C(S)OC=C(O)O: CC(=S)OCC(=O)O | -38.8 | -38.0 | >99
- CC(=S)OC=C(O)O: CC(=S)OCC(=O)O | -26.0 | -25.3 | >99
- C=C(S)OCC(C)(C)C: CC(=S)OCC(C)(C)C | -14.8 | -15.0 | >99
- C=C(S)OCC(C)C: CC(=S)OCC(C)C | -14.9 | -15.0 | >99
- C=C(S)OC=C(N)O: CC(=S)OCC(N)=O | -38.7 | -38.9 | >99
- C=C(S)OCC(=N)O: CC(=S)OCC(N)=O | -26.1 | -26.6 | >99
- CC(=S)OCC(=N)O: CC(=S)OCC(N)=O | -11.7 | -12.1 | >99
- C=C(S)OCC(N)=O: CC(=S)OCC(N)=O | -13.8 | -14.3 | >99